Enthalpies of isomers, calculated (gas phase, 298.15 K)

C12H11N3O (±0.011 eV)

isomer: ΔH relative to the lowest isomer listed (eV)
CO/C(CC#N)=N/Cc1ccc(C#N)cc1: 0.000
CO/C(CC#N)=N\Cc1ccc(C#N)cc1: 0.153

C6H10Cl2 (±0.016 eV)

ClC1(Cl)CCCCC1: 0.000
ClCC[C@H](Cl)C1CC1: 1.099

C13H16O3 (±0.011 eV)

C=C[C@H](OC)O/C=C\c1ccc(OC)cc1: 0.000
C=C[C@H](OC)O/C=C/c1ccc(OC)cc1: 0.041

C7H8FNO3S (±0.01 eV)

C#C[C@H]1CO[C@@H]([C@@](O)(F)C(N)=O)S1: 0.000
C#C[C@H]1CO[C@H]([C@](O)(F)C(N)=O)S1: 0.020
C#C[C@H]1CO[C@H]([C@@](O)(F)C(N)=O)S1: 0.043
C#C[C@H]1CO[C@@H]([C@](O)(F)C(N)=O)S1: 0.052

C13H14O3 (±0.011 eV)

CC(=O)OCC(=O)/C=C/Cc1ccccc1: 0.000
CC(=O)OCC(=O)/C=C\Cc1ccccc1: 0.076

C6H8O4S (±0.02 eV)

COC(=O)[C@H]1C[C@H](S)OC1=O: 0.000
CC(=O)OCC(=O)C(=O)CS: 0.566
COC(=O)CC(=O)C(=O)CS: 0.648
CC(=O)OC1=CCCS1(=O)=O: 1.193
CS(=O)(=O)[C@@H]1[C@H]2[C@H](C(=O)O)[C@H]21: 2.350

C8H16O3Si (±0.02 eV)

C[Si](C)(C)CC(=O)CCC(=O)O: 0.000
CC(=O)COC(=O)C[Si](C)(C)C: 0.473
C[Si](C)(CC(=O)O)[C@H]1CCCO1: 0.811
CC(=O)OCO/C=C/[Si](C)(C)C: 1.399

C6H8N2O2S (±0.009 eV)

OCCc1scnc1/C=N/O: 0.000
OCCc1scnc1/C=N\O: 0.135